# Geometry (computed, gas phase, Å, at the energy minimum)

20
C5H11FN2O
H 0.8474 0.9409 -2.8286
N 0.2012 -0.7137 1.6267
H -1.4427 2.8814 -1.5341
H 2.0767 0.1705 1.8414
O -0.0899 0.2621 -0.5013
H -0.0918 -2.7394 1.9995
H -0.1975 -2.3169 0.2809
C 1.6499 -0.7904 1.5591
C -0.4303 -1.9793 1.2974
F -0.7148 2.0264 -3.4835
H 2.0137 -1.0549 0.5596
H -1.4193 0.4414 1.0747
C -0.3419 0.3884 0.9367
H 1.9999 -1.5427 2.2637
H -1.5103 -1.8804 1.3919
N -1.1841 2.2558 -0.7772
H 0.1158 1.3180 1.2668
C -0.2319 1.0022 -2.6988
H -0.6883 0.0682 -3.0224
C -0.5618 1.2625 -1.2526
SMILES: CN(C)COC(=N)CF

40
C15H22N2S
H 2.6514 1.6302 -3.0485
C 3.0482 0.5020 -0.5800
H -2.6666 0.6839 0.1984
C -2.7017 -1.6741 4.0095
N -2.7883 -2.8181 3.3197
C 0.3631 0.0845 0.7331
C -2.3598 0.8403 1.2280
H -2.8071 -3.6044 1.4221
C 0.5725 0.0041 -0.7959
H 1.6065 -0.2375 2.4706
H 0.2220 2.2000 -3.2650
N -2.6192 -1.5608 1.2954
C 1.6953 0.2319 1.4914
H -0.1445 -0.8259 -3.3743
C 1.8765 0.9135 -2.7657
C -2.5307 -0.4288 2.0008
S -0.6601 1.4731 1.3258
H -2.7426 -1.7582 5.0875
H -2.9604 1.6380 1.6648
H 1.4563 1.9344 -0.9324
H 2.2418 -0.0750 -3.0666
H 0.7438 1.1617 -4.5832
H 3.7628 -0.3454 1.2777
C 0.5768 1.1932 -3.5054
H 2.6384 -1.3763 0.4216
H -0.1405 -0.8285 1.0536
C -0.4795 0.1771 -3.0927
C -2.7410 -2.6909 1.9980
H 3.6195 1.3980 -0.3287
H -1.4177 0.3582 -3.6194
H -2.4814 0.4690 3.9645
H 0.8854 -1.0292 -0.9976
H -1.0944 1.2355 -1.3410
H 3.6503 -0.0576 -1.2994
H -1.4633 -0.4875 -1.2816
H 1.8969 1.2927 1.6727
C 2.8492 -0.3370 0.6828
C -2.5652 -0.4443 3.3937
C -0.7098 0.2415 -1.5885
C 1.7172 0.9164 -1.2458
SMILES: c1cc(CS[C@@H]2CCC[C@H]3CCCC[C@@H]32)ncn1

40
C15H22N2S
C 1.9365 -0.5830 0.7588
H 0.5777 1.8484 0.4199
H -1.3938 0.2770 -3.0078
H -1.4334 0.9953 3.4816
C -0.8303 -2.1781 3.4798
H -1.5410 2.7197 -2.6212
H 2.6143 -1.2314 1.3166
C 1.4014 1.2501 -1.4955
H -0.3671 -2.9168 4.1209
H 2.5046 1.2250 1.8024
H -3.2163 -0.9719 -0.1231
H -1.0797 2.5091 -0.9450
H -2.4851 0.6131 -1.6722
C -0.5892 -0.2345 -1.0909
H 1.9708 2.7753 -0.0926
S -1.2240 -1.9425 -1.0977
C 0.5275 2.1673 -2.3497
N -0.8395 -0.9185 3.9339
H 0.6178 1.8651 -3.3975
H 0.9252 -0.5533 -2.5586
N -1.9831 -0.2548 1.9439
C 0.8840 -0.2026 -1.5199
C -0.9422 2.1026 -1.9497
C 1.5555 1.7651 -0.0614
C -1.4408 0.6621 -1.9852
C -1.4169 -0.0292 3.1338
H 2.7934 -1.0827 -1.1400
H 3.4624 0.8749 0.3727
H -3.0717 -2.7231 0.1253
H 0.9686 -0.6383 1.2667
H -1.3419 -3.5492 1.8996
H 1.4503 -2.1183 -0.6834
C -2.5351 -1.7759 0.1471
H 2.4048 1.2309 -1.9360
C -1.9588 -1.5169 1.5032
C 1.8032 -1.0877 -0.6741
C 2.4459 0.8540 0.7779
C -1.3753 -2.5315 2.2601
H 0.8972 3.1931 -2.2821
H -0.6757 0.1123 -0.0605
SMILES: c1cc(CS[C@@H]2CCC[C@H]3CCCC[C@H]32)ncn1

20
C7H6BN3O3
H -2.3990 -1.5253 0.7299
H -2.1528 1.5171 -2.3079
C -0.3992 1.2428 -1.0725
O 1.6549 -2.1929 0.3757
C -1.8378 -0.7523 0.2256
H -3.4259 -0.2558 -1.1373
C 0.4495 2.2232 -1.6292
H 1.5479 -1.5920 3.4914
O -0.0108 -1.1458 1.6867
C 0.1807 0.5319 -0.0173
H 2.5372 -2.5634 0.4168
C -0.5533 -0.4924 0.6330
N 1.6617 2.4557 -1.1939
N 2.1470 1.7273 -0.1400
H 0.1188 2.8362 -2.4597
C -1.7148 0.9611 -1.4910
O 1.9354 -2.0050 2.7193
N 1.4445 0.8083 0.4205
B 1.2302 -1.7551 1.5870
C -2.4142 -0.0234 -0.8372
SMILES: OB(O)Oc1cccc2cnnnc12

13
C2H5N5O
C 0.9173 -0.7900 -1.2497
N 1.2280 0.4880 -1.7637
N -0.4074 -0.2778 2.0615
O 0.8394 -0.8842 0.2088
H -1.9892 0.6419 2.9865
H 2.1055 0.8437 -1.4173
H -0.0354 -1.1242 -1.6513
H 0.4871 1.1514 -1.5933
N -1.9849 0.8635 0.9696
N -1.5243 0.4376 2.1193
N -1.1402 0.4191 0.0647
C -0.1980 -0.2700 0.7506
H 1.7023 -1.4990 -1.4858
SMILES: NCOc1nn[nH]n1